Enthalpies of homolysis (computed, isolated molecules, 298.15 K, some bonds left out, from a machine-learned potential, ±0.5 kcal/mol):

**C=CC1OCCCO1**

bond,radicals formed,enthalpy of homolysis (kcal/mol)
C-C,[CH]=C + [CH]1OCCCO1,98.2
C-H,[CH]=CC1OCCCO1 + [H],111.5
C-H,C=[C]C1OCCCO1 + [H],111.3
C-H,C=C[C]1OCCCO1 + [H],83.9
C-H,C=CC1O[CH]CCO1 + [H],96.3
C-H,C=CC1OC[CH]CO1 + [H],101.8

**NCc1ccc2nc(Br)[nH]c2c1**

bond,radicals formed,enthalpy of homolysis (kcal/mol)
C-N,[NH2] + [CH2]c1ccc2nc(Br)[nH]c2c1,73.2
C-C,[CH2]N + Brc1nc2cc[c]cc2[nH]1,96.0
C-Br,NCc1ccc2n[c][nH]c2c1 + [Br],83.4
N-H,[NH]Cc1ccc2nc(Br)[nH]c2c1 + [H],100.8
C-H,N[CH]c1ccc2nc(Br)[nH]c2c1 + [H],80.4
C-H,NCc1[c]cc2nc(Br)[nH]c2c1 + [H],113.0
C-H,NCc1c[c]c2nc(Br)[nH]c2c1 + [H],114.7
N-H,NCc1ccc2c(c1)[N]C(Br)=N2 + [H],97.4
C-H,NCc1[c]c2[nH]c(Br)nc2cc1 + [H],114.1

**O=S(=O)(c1nnno1)c1ncccc1C(O)c1nnc(S)[nH]1**

bond,radicals formed,enthalpy of homolysis (kcal/mol)
C-S,O=[S](=O)c1nnno1 + OC(c1[c]nccc1)c1nnc(S)[nH]1,81.0
C-C,O=S(=O)(c1[c]cccn1)c1nnno1 + O[CH]c1nnc(S)[nH]1,94.3
C-O,O=S(=O)(c1nnno1)c1ncccc1[CH]c1nnc(S)[nH]1 + [OH],79.4
C-C,O=S(=O)(c1nnno1)c1ncccc1[CH]O + Sc1nn[c][nH]1,98.7
C-S,O=S(=O)(c1nnno1)c1ncccc1C(O)c1nn[c][nH]1 + [SH],93.8
C-H,O=S(=O)(c1nnno1)c1n[c]ccc1C(O)c1nnc(S)[nH]1 + [H],110.3
C-H,O=S(=O)(c1nnno1)c1nc[c]cc1C(O)c1nnc(S)[nH]1 + [H],114.5
C-H,O=S(=O)(c1nnno1)c1ncc[c]c1C(O)c1nnc(S)[nH]1 + [H],115.0
C-H,O=S(=O)(c1nnno1)c1ncccc1[C](O)c1nnc(S)[nH]1 + [H],80.4
O-H,[O]C(c1nnc(S)[nH]1)c1cccnc1S(=O)(=O)c1nnno1 + [H],111.7
S-H,O=S(=O)(c1nnno1)c1ncccc1C(O)c1nnc([S])[nH]1 + [H],80.7
N-H,O=S(=O)(c1nnno1)c1ncccc1C(O)C1=NN=C(S)[N]1 + [H],96.5

**NCc1cccc(NCCO)c1**

bond,radicals formed,enthalpy of homolysis (kcal/mol)
C-N,[NH2] + [CH2]c1cccc(NCCO)c1,73.4
C-C,[CH2]N + OCCNc1c[c]ccc1,95.2
C-N,NCc1c[c]ccc1 + [NH]CCO,99.9
C-N,[NH]c1cccc(CN)c1 + [CH2]CO,74.2
C-C,[CH2]Nc1cccc(CN)c1 + [CH2]O,78.8
C-O,[CH2]CNc1cccc(CN)c1 + [OH],95.6
N-H,[NH]Cc1cccc(NCCO)c1 + [H],99.8
C-H,N[CH]c1cccc(NCCO)c1 + [H],80.5
C-H,NCc1[c]ccc(NCCO)c1 + [H],113.7
C-H,NCc1c[c]cc(NCCO)c1 + [H],112.4
C-H,NCc1cc[c]c(NCCO)c1 + [H],113.0
N-H,NCc1cccc([N]CCO)c1 + [H],86.9
C-H,NCc1cccc(N[CH]CO)c1 + [H],89.8
C-H,NCc1cccc(NC[CH]O)c1 + [H],93.9
O-H,NCc1cccc(NCC[O])c1 + [H],105.6
C-H,NCc1[c]c(NCCO)ccc1 + [H],112.6

**CCc1ccc(C(F)(F)F)nn1**

bond,radicals formed,enthalpy of homolysis (kcal/mol)
C-C,[CH3] + [CH2]c1ccc(C(F)(F)F)nn1,79.9
C-C,[CH2]C + FC(F)(F)c1cc[c]nn1,102.3
C-C,CCc1cc[c]nn1 + F[C](F)F,104.4
C-F,CCc1ccc([C](F)F)nn1 + [F],119.3
C-H,[CH2]Cc1ccc(C(F)(F)F)nn1 + [H],102.0
C-H,C[CH]c1ccc(C(F)(F)F)nn1 + [H],88.1
C-H,CCc1[c]cc(C(F)(F)F)nn1 + [H],111.6
C-H,CCc1c[c]c(C(F)(F)F)nn1 + [H],112.5

**C=Cc1cccc2cc(NC(C)=O)[nH]c12**

bond,radicals formed,enthalpy of homolysis (kcal/mol)
C-C,[CH]=C + CC(=O)Nc1cc2ccc[c]c2[nH]1,117.2
C-N,C=Cc1cccc2c[c][nH]c12 + CC([NH])=O,119.3
C-N,C=Cc1cccc2cc([NH])[nH]c12 + C[C]=O,75.9
C-C,C=Cc1cccc2cc(N[C]=O)[nH]c12 + [CH3],90.6
C-H,[CH]=Cc1cccc2cc(NC(C)=O)[nH]c12 + [H],111.1
C-H,C=[C]c1cccc2cc(NC(C)=O)[nH]c12 + [H],101.9
C-H,C=Cc1[c]ccc2cc(NC(C)=O)[nH]c12 + [H],113.1
C-H,C=Cc1c[c]cc2cc(NC(C)=O)[nH]c12 + [H],113.0
C-H,C=Cc1cc[c]c2cc(NC(C)=O)[nH]c12 + [H],113.2
C-H,C=Cc1cccc2[c]c(NC(C)=O)[nH]c12 + [H],120.5
N-H,C=Cc1cccc2cc([N]C(C)=O)[nH]c12 + [H],84.1
C-H,[CH2]C(=O)Nc1cc2cccc(C=C)c2[nH]1 + [H],97.4
N-H,C=Cc1cccc2c1[N]C(NC(C)=O)=C2 + [H],87.2

**CC#CC(=O)O**

bond,radicals formed,enthalpy of homolysis (kcal/mol)
C-C,[CH3] + [C]#CC(=O)O,128.3
C-C,[C]#CC + O=[C]O,122.0
C-O,CC#C[C]=O + [OH],105.5
C-H,[CH2]C#CC(=O)O + [H],91.1
O-H,CC#CC([O])=O + [H],108.6

**COc1ccc(C(C)(C)C)cn1**

bond,radicals formed,enthalpy of homolysis (kcal/mol)
C-O,[CH3] + CC(C)(C)c1ccc([O])nc1,71.7
C-O,C[O] + CC(C)(C)c1cc[c]nc1,104.3
C-C,COc1cc[c]cn1 + C[C](C)C,100.2
C-C,COc1ccc([C](C)C)cn1 + [CH3],76.5
C-H,[CH2]Oc1ccc(C(C)(C)C)cn1 + [H],98.2
C-H,COc1[c]cc(C(C)(C)C)cn1 + [H],114.1
C-H,COc1c[c]c(C(C)(C)C)cn1 + [H],111.0
C-H,[CH2]C(C)(C)c1ccc(OC)nc1 + [H],102.3
C-H,COc1ccc(C(C)(C)C)[c]n1 + [H],106.7